Bond dissociation enthalpies, computed (gas phase, 298.15 K, ±2 kJ/mol)

N#CC1CNC1=O:

| bond | radicals formed | bond dissociation enthalpy (kJ/mol) |
| --- | --- | --- |
| C-H | N#C[C]1CNC1=O + [H] | 394 |
| C-H | N#CC1[CH]NC1=O + [H] | 414 |
| N-H | N#CC1C[N]C1=O + [H] | 459 |
| C-C | [C]#N + O=C1[CH]CN1 | 492 |

COC(=O)c1ccc(SC)nn1:

| bond | radicals formed | bond dissociation enthalpy (kJ/mol) |
| --- | --- | --- |
| C-S | COC(=O)c1ccc([S])nn1 + [CH3] | 319 |
| C-S | COC(=O)c1cc[c]nn1 + C[S] | 364 |
| C-O | [CH3] + CSc1ccc(C([O])=O)nn1 | 370 |
| C-H | [CH2]Sc1ccc(C(=O)OC)nn1 + [H] | 399 |
| C-H | [CH2]OC(=O)c1ccc(SC)nn1 + [H] | 415 |
| C-O | C[O] + CSc1ccc([C]=O)nn1 | 421 |
| C-C | CO[C]=O + CSc1cc[c]nn1 | 425 |
| C-H | COC(=O)c1c[c]c(SC)nn1 + [H] | 468 |
| C-H | COC(=O)c1[c]cc(SC)nn1 + [H] | 476 |

CC(=O)Oc1ccc2ccc(CN)cc2n1:

| bond | radicals formed | bond dissociation enthalpy (kJ/mol) |
| --- | --- | --- |
| C-N | [CH2]c1ccc2ccc(OC(C)=O)nc2c1 + [NH2] | 305 |
| C-H | CC(=O)Oc1ccc2ccc([CH]N)cc2n1 + [H] | 333 |
| C-O | C[C]=O + NCc1ccc2ccc([O])nc2c1 | 333 |
| C-C | [CH3] + NCc1ccc2ccc(O[C]=O)nc2c1 | 384 |
| C-C | CC(=O)Oc1ccc2cc[c]cc2n1 + [CH2]N | 402 |
| C-O | CC([O])=O + NCc1ccc2cc[c]nc2c1 | 409 |
| C-H | [CH2]C(=O)Oc1ccc2ccc(CN)cc2n1 + [H] | 412 |
| N-H | CC(=O)Oc1ccc2ccc(C[NH])cc2n1 + [H] | 420 |
| C-H | CC(=O)Oc1ccc2[c]cc(CN)cc2n1 + [H] | 472 |
| C-H | CC(=O)Oc1c[c]c2ccc(CN)cc2n1 + [H] | 473 |
| C-H | CC(=O)Oc1ccc2c[c]c(CN)cc2n1 + [H] | 473 |
| C-H | CC(=O)Oc1[c]cc2ccc(CN)cc2n1 + [H] | 478 |
| C-H | CC(=O)Oc1ccc2ccc(CN)[c]c2n1 + [H] | 481 |